A molecule relaxed and distorted, calculated positions (nm). Atoms in the order of the SMILES, hydrogens last

CC(=O)OC[C@H](OC(C)=O)c1ccc(F)cc1

625.5 kJ/mol higher:
atom,x (nm),y (nm),z (nm)
C1,-0.3109,-0.1044,0.1296
C2,-0.2005,0.0123,0.1363
O3,-0.2471,0.1334,0.1251
O4,-0.0937,-0.0280,0.1554
C5,0.0221,0.0829,0.1748
C6,0.0924,0.0825,0.0234
O7,-0.0157,0.1314,-0.0704
C8,-0.0349,0.2599,-0.0712
C9,-0.1591,0.3046,-0.1588
O10,0.0097,0.3404,0.0030
C11,0.1483,-0.0395,-0.0274
C12,0.2743,-0.0688,0.0230
C13,0.3101,-0.2077,-0.0222
C14,0.2381,-0.2881,-0.1047
F15,0.2946,-0.4200,-0.1377
C16,0.1125,-0.2632,-0.1397
C17,0.0727,-0.1419,-0.1029
H18,-0.2897,-0.1488,0.0480
H19,-0.2852,-0.1554,0.2221
H20,-0.4179,-0.0575,0.1328
H21,-0.0118,0.1667,0.1933
H22,0.0951,0.0386,0.2334
H23,0.1579,0.1621,0.0393
H24,-0.1363,0.2234,-0.2588
H25,-0.1488,0.3982,-0.1779
H26,-0.2488,0.2651,-0.1061
H27,0.3395,-0.0101,0.0781
H28,0.4203,-0.2334,0.0060
H29,0.0597,-0.3204,-0.2060
H30,-0.0219,-0.1044,-0.1402

Relaxed:
atom,x (nm),y (nm),z (nm)
C1,-0.3081,-0.0957,0.1334
C2,-0.2120,0.0193,0.1366
O3,-0.2412,0.1350,0.1206
O4,-0.0866,-0.0249,0.1593
C5,0.0170,0.0737,0.1612
C6,0.0838,0.0842,0.0249
O7,-0.0122,0.1286,-0.0717
C8,-0.0402,0.2613,-0.0690
C9,-0.1532,0.2936,-0.1614
O10,0.0188,0.3396,0.0006
C11,0.1404,-0.0468,-0.0223
C12,0.2690,-0.0831,0.0167
C13,0.3233,-0.2056,-0.0201
C14,0.2463,-0.2907,-0.0973
F15,0.2978,-0.4092,-0.1342
C16,0.1186,-0.2577,-0.1385
C17,0.0657,-0.1351,-0.1001
H18,-0.2897,-0.1543,0.0434
H19,-0.2920,-0.1608,0.2189
H20,-0.4097,-0.0579,0.1323
H21,-0.0238,0.1701,0.1905
H22,0.0896,0.0394,0.2345
H23,0.1631,0.1586,0.0331
H24,-0.1460,0.2356,-0.2530
H25,-0.1531,0.3999,-0.1827
H26,-0.2457,0.2667,-0.1104
H27,0.3284,-0.0147,0.0760
H28,0.4230,-0.2349,0.0091
H29,0.0623,-0.3273,-0.1990
H30,-0.0337,-0.1072,-0.1317